Computed conformers (isolated molecules, atoms numbered as in the SMILES, hydrogens last, machine-learned potential, ±0.1 kcal/mol)

CP(C)[P@@H]CB(O)O:

conformer: shape | ΔE (kcal/mol)
1: C1-P2-P4-C5 174°; P2-P4-C5-B6 -89°; P4-C5-B6-O7 145°; C5-B6-O7-H18 178°; C5-B6-O8-H19 4° | 0.00
2: C1-P2-P4-C5 -174°; P2-P4-C5-B6 171°; P4-C5-B6-O7 -145°; C5-B6-O7-H18 -179°; C5-B6-O8-H19 -4° | 0.21
3: C1-P2-P4-C5 74°; P2-P4-C5-B6 38°; P4-C5-B6-O7 74°; C5-B6-O7-H18 -3°; C5-B6-O8-H19 176° | 0.28

CP(C)[P@@H]C[C@@H]1CO1:

1: C1-P2-P4-C5 -91°; P2-P4-C5-C6 46°; P4-C5-C6-C7 136° | 0.00
2: C1-P2-P4-C5 167°; P2-P4-C5-C6 55°; P4-C5-C6-C7 -96° | 0.07
3: C1-P2-P4-C5 -174°; P2-P4-C5-C6 52°; P4-C5-C6-C7 -97° | 0.31
4: C1-P2-P4-C5 97°; P2-P4-C5-C6 61°; P4-C5-C6-C7 141° | 0.55
5: C1-P2-P4-C5 -74°; P2-P4-C5-C6 -76°; P4-C5-C6-C7 -88° | 1.03

CP(C)[P@@H]CCC(=O)O:

1: C1-P2-P4-C5 -166°; P2-P4-C5-C6 60°; P4-C5-C6-C7 73°; C5-C6-C7-O8 10°; C6-C7-O9-H21 -178° | 0.00
2: C1-P2-P4-C5 -74°; P2-P4-C5-C6 -78°; P4-C5-C6-C7 -179°; C5-C6-C7-O8 -3°; C6-C7-O9-H21 180° | 0.11
3: C1-P2-P4-C5 -154°; P2-P4-C5-C6 -72°; P4-C5-C6-C7 -173°; C5-C6-C7-O8 3°; C6-C7-O9-H21 -180° | 0.51
4: C1-P2-P4-C5 -72°; P2-P4-C5-C6 174°; P4-C5-C6-C7 178°; C5-C6-C7-O8 3°; C6-C7-O9-H21 -180° | 0.57
5: C1-P2-P4-C5 74°; P2-P4-C5-C6 178°; P4-C5-C6-C7 176°; C5-C6-C7-O8 -2°; C6-C7-O9-H21 180° | 0.74